# Conformers, calculated (gas phase, atoms numbered as in the SMILES, hydrogens last, ±0.1 kcal/mol)

## O=C(CC(F)(F)F)[C@@H]1CCC[C@@]2(C(F)F)OCC[C@@H]2O1

conformer	shape	relative energy (kcal/mol)
1	O1-C2-C3-C4 7°; C2-C3-C4-F5 178°; O1-C2-C8-C9 -75°; C11-C12-C13-F14 -55°	0.00
2	O1-C2-C3-C4 -114°; C2-C3-C4-F5 171°; O1-C2-C8-C9 -14°; C11-C12-C13-F14 60°	0.53
3	O1-C2-C3-C4 -6°; C2-C3-C4-F5 -178°; O1-C2-C8-C9 -40°; C11-C12-C13-F14 60°	0.95

## O=C(CC(F)(F)F)[C@@H]1CCC[C@@]2(C(F)F)OCC[C@H]2O1

conformer	shape	relative energy (kcal/mol)
1	O1-C2-C3-C4 133°; C2-C3-C4-F5 -169°; O1-C2-C8-C9 110°; C11-C12-C13-F14 -174°	0.00
2	O1-C2-C3-C4 -91°; C2-C3-C4-F5 180°; O1-C2-C8-C9 1°; C11-C12-C13-F14 -174°	0.01
3	O1-C2-C3-C4 90°; C2-C3-C4-F5 -61°; O1-C2-C8-C9 101°; C11-C12-C13-F14 -174°	0.51
4	O1-C2-C3-C4 91°; C2-C3-C4-F5 62°; O1-C2-C8-C9 99°; C11-C12-C13-F14 -57°	0.63
5	O1-C2-C3-C4 -15°; C2-C3-C4-F5 -57°; O1-C2-C8-C9 97°; C11-C12-C13-F14 -56°	0.91

## O=C(CC(F)(F)F)[C@@H]1CCC[C@]2(C(F)F)OCC[C@@H]2O1

conformer	shape	relative energy (kcal/mol)
1	O1-C2-C3-C4 -109°; C2-C3-C4-F5 -65°; O1-C2-C8-C9 -25°; C11-C12-C13-F14 178°	0.00
2	O1-C2-C3-C4 93°; C2-C3-C4-F5 -180°; O1-C2-C8-C9 -65°; C11-C12-C13-F14 178°	1.09
3	O1-C2-C3-C4 11°; C2-C3-C4-F5 -64°; O1-C2-C8-C9 -77°; C11-C12-C13-F14 -179°	1.76
4	O1-C2-C3-C4 -1°; C2-C3-C4-F5 -61°; O1-C2-C8-C9 -51°; C11-C12-C13-F14 72°	2.16

## O=C(CC(F)(F)F)NC1(B(O)O)CC1

conformer	shape	relative energy (kcal/mol)
1	O1-C2-C3-C4 131°; C2-C3-C4-F5 68°; O1-C2-N8-C9 2°; C2-N8-C9-B10 -57°; N8-C9-B10-O11 -148°; hydrogen bond O12-H···O1 1.82 Å	0.00
2	O1-C2-C3-C4 88°; C2-C3-C4-F5 59°; O1-C2-N8-C9 -5°; C2-N8-C9-B10 -75°; N8-C9-B10-O11 179°	2.62
3	O1-C2-C3-C4 -137°; C2-C3-C4-F5 174°; O1-C2-N8-C9 -9°; C2-N8-C9-B10 -63°; N8-C9-B10-O11 -21°	4.05
4	O1-C2-C3-C4 -114°; C2-C3-C4-F5 174°; O1-C2-N8-C9 11°; C2-N8-C9-B10 66°; N8-C9-B10-O11 11°	5.53

## O=C(CC(F)(F)F)N[C@@]1(C(F)F)N[C@@H]2CC[C@@H]2[C@H]1/C=N\O

conformer	shape	relative energy (kcal/mol)
1	O1-C2-C3-C4 -125°; C2-C3-C4-F5 170°; O1-C2-N8-C9 -3°; C2-N8-C9-C10 -95°; N8-C9-C10-F11 66°; hydrogen bond N13-H···O1 2.07 Å	0.00
2	O1-C2-C3-C4 -118°; C2-C3-C4-F5 169°; O1-C2-N8-C9 4°; C2-N8-C9-C10 -149°; N8-C9-C10-F11 -50°	0.39
3	O1-C2-C3-C4 124°; C2-C3-C4-F5 -171°; O1-C2-N8-C9 -7°; C2-N8-C9-C10 180°; N8-C9-C10-F11 61°	0.58
4	O1-C2-C3-C4 9°; C2-C3-C4-F5 177°; O1-C2-N8-C9 8°; C2-N8-C9-C10 -71°; N8-C9-C10-F11 -177°; hydrogen bond N8-H···O21 1.96 Å; hydrogen bond N13-H···O1 2.27 Å	1.07
5	O1-C2-C3-C4 -12°; C2-C3-C4-F5 -177°; O1-C2-N8-C9 -7°; C2-N8-C9-C10 178°; N8-C9-C10-F11 55°	2.79

## O=C(CC(F)(F)F)N[C@@]1(C(F)F)N[C@@H]2CC[C@H]2[C@@H]1/C=N\O

conformer	shape	relative energy (kcal/mol)
1	O1-C2-C3-C4 -120°; C2-C3-C4-F5 -64°; O1-C2-N8-C9 7°; C2-N8-C9-C10 -175°; N8-C9-C10-F11 -52°	0.00
2	O1-C2-C3-C4 -110°; C2-C3-C4-F5 50°; O1-C2-N8-C9 -4°; C2-N8-C9-C10 -91°; N8-C9-C10-F11 66°; hydrogen bond N8-H···O21 2.26 Å; hydrogen bond N13-H···O1 1.98 Å	0.06
3	O1-C2-C3-C4 127°; C2-C3-C4-F5 -171°; O1-C2-N8-C9 -2°; C2-N8-C9-C10 68°; N8-C9-C10-F11 63°	0.63
4	O1-C2-C3-C4 -121°; C2-C3-C4-F5 172°; O1-C2-N8-C9 4°; C2-N8-C9-C10 66°; N8-C9-C10-F11 63°	0.96
5	O1-C2-C3-C4 -3°; C2-C3-C4-F5 -60°; O1-C2-N8-C9 15°; C2-N8-C9-C10 179°; N8-C9-C10-F11 64°	1.46